Isomers (calculated, gas phase, 298.15 K)

**C9H16O4S (±1 kJ/mol)**

isomer	relative enthalpy (kJ/mol)
CC(C)(C)[C@H](O)/C=C/C(=O)S(C)(=O)=O	0
CC(C)(C)[C@H](O)/C=C\C(=O)S(C)(=O)=O	8

**C14H13NO2 (±3 kJ/mol)**

isomer	relative enthalpy (kJ/mol)
CC(=O)Nc1cccc2ccc(C(C)=O)cc12	0
CC(=O)Oc1ccncc1Cc1ccccc1	61
N#Cc1ccc([C@H]2C=CCC[C@@H]2C(=O)O)cc1	66
CC#C[C@H]1C(=O)NC(=O)[C@@H]1Cc1ccccc1	135
C=C(CO/C=C\c1ccc(C#N)cc1)C(C)=O	239
C[C@H](c1ccccc1)c1ccc([N+](=O)[O-])cc1	325
O=[N+]([O-])Cc1cccc(Cc2ccccc2)c1	326
C#CC[C@H]1C[C@@H]1/C=C/c1ccc([N+](=O)[O-])cc1	626

**C14H14N2O5 (±4 kJ/mol)**

isomer	relative enthalpy (kJ/mol)
COC(=O)[C@H]1CCO[C@H](C(=O)Oc2cccnc2C#N)C1	0
O=C(O[C@H]1CC[C@@H](C(=O)c2ccn[nH]2)C1)c1cocc1O	27

**C11H12F3NO (±1.1 kJ/mol)**

isomer	relative enthalpy (kJ/mol)
OCC[C@H]1N[C@@H]1c1ccc(C(F)(F)F)cc1	0
OCC[C@H]1N[C@H]1c1ccc(C(F)(F)F)cc1	10

**C11H13N3 (±1 kJ/mol)**

isomer	relative enthalpy (kJ/mol)
CN(C)[N@]1C[C@H]1c1ccc(C#N)cc1	0
CN(C)[N@]1C[C@@H]1c1ccc(C#N)cc1	13

**C11H23NO (±1 kJ/mol)**

isomer	relative enthalpy (kJ/mol)
CC[C@H]1CNC[C@]1(OC)C(C)(C)C	0
CC[C@H]1CNC[C@@]1(OC)C(C)(C)C	16

**C11H14O2 (±1 kJ/mol)**

isomer	relative enthalpy (kJ/mol)
Cc1ccc2c(c1)[C@H](C)C[C@@H](O)O2	0
Cc1ccc2c(c1)[C@H](C)C[C@H](O)O2	4

**C8H12O2 (±0.8 kJ/mol)**

isomer	relative enthalpy (kJ/mol)
C=CC/C=C(\C)C(=O)OC	0
C=CC/C=C(/C)C(=O)OC	4